**Calculated conformers (gas phase, atoms numbered as in the SMILES, hydrogens last, machine-learned potential, ±0.4 kJ/mol)**

Nc1ccc(CO/C=C/S)cc1

{"conformer": "1", "shape": "H13-N1-C2-C3 26°; C4-C5-C6-O7 -141°; C5-C6-O7-C8 72°; C6-O7-C8-C9 -1°; C8-C9-S10-H21 115°", "delta_e_kj_per_mol": 0.00}
{"conformer": "2", "shape": "H13-N1-C2-C3 -26°; C4-C5-C6-O7 -101°; C5-C6-O7-C8 -180°; C6-O7-C8-C9 -1°; C8-C9-S10-H21 -113°", "delta_e_kj_per_mol": 0.29}
{"conformer": "3", "shape": "H13-N1-C2-C3 -26°; C4-C5-C6-O7 -14°; C5-C6-O7-C8 179°; C6-O7-C8-C9 2°; C8-C9-S10-H21 113°", "delta_e_kj_per_mol": 3.20}
{"conformer": "4", "shape": "H13-N1-C2-C3 -26°; C4-C5-C6-O7 -79°; C5-C6-O7-C8 179°; C6-O7-C8-C9 1°; C8-C9-S10-H21 0°", "delta_e_kj_per_mol": 8.74}
{"conformer": "5", "shape": "H13-N1-C2-C3 156°; C4-C5-C6-O7 -37°; C5-C6-O7-C8 -72°; C6-O7-C8-C9 2°; C8-C9-S10-H21 5°", "delta_e_kj_per_mol": 8.75}

Nc1ccc(CO/C=C/[N+](=O)[O-])cc1

{"conformer": "1", "shape": "H15-N1-C2-C3 -157°; C4-C5-C6-O7 135°; C5-C6-O7-C8 -72°; C6-O7-C8-C9 1°; C8-C9-N10-O11 -179°", "delta_e_kj_per_mol": 0.00}
{"conformer": "2", "shape": "H15-N1-C2-C3 25°; C4-C5-C6-O7 -88°; C5-C6-O7-C8 -180°; C6-O7-C8-C9 0°; C8-C9-N10-O11 0°", "delta_e_kj_per_mol": 0.09}
{"conformer": "3", "shape": "H15-N1-C2-C3 -25°; C4-C5-C6-O7 -94°; C5-C6-O7-C8 -179°; C6-O7-C8-C9 -1°; C8-C9-N10-O11 0°", "delta_e_kj_per_mol": 0.39}
{"conformer": "4", "shape": "H15-N1-C2-C3 25°; C4-C5-C6-O7 41°; C5-C6-O7-C8 71°; C6-O7-C8-C9 -1°; C8-C9-N10-O11 -179°", "delta_e_kj_per_mol": 0.98}
{"conformer": "5", "shape": "H15-N1-C2-C3 158°; C4-C5-C6-O7 -66°; C5-C6-O7-C8 -62°; C6-O7-C8-C9 -180°; C8-C9-N10-O11 179°", "delta_e_kj_per_mol": 3.35}

Nc1ccc(CO/C=C\[N+](=O)[O-])cc1

{"conformer": "1", "shape": "H15-N1-C2-C3 -25°; C4-C5-C6-O7 124°; C5-C6-O7-C8 -63°; C6-O7-C8-C9 177°; C8-C9-N10-O11 1°", "delta_e_kj_per_mol": 0.00}
{"conformer": "2", "shape": "H15-N1-C2-C3 158°; C4-C5-C6-O7 124°; C5-C6-O7-C8 -63°; C6-O7-C8-C9 177°; C8-C9-N10-O11 -179°", "delta_e_kj_per_mol": 0.10}
{"conformer": "3", "shape": "H15-N1-C2-C3 27°; C4-C5-C6-O7 -55°; C5-C6-O7-C8 -51°; C6-O7-C8-C9 -25°; C8-C9-N10-O11 -31°", "delta_e_kj_per_mol": 5.48}

O=C(O)/C=C/OCC(=O)O

{"conformer": "1", "shape": "O1-C2-O3-H11 0°; O1-C2-C4-C5 1°; C4-C5-O6-C7 0°; C5-O6-C7-C8 -76°; O6-C7-C8-O9 -7°", "delta_e_kj_per_mol": 0.00}
{"conformer": "2", "shape": "O1-C2-O3-H11 0°; O1-C2-C4-C5 179°; C4-C5-O6-C7 0°; C5-O6-C7-C8 -179°; O6-C7-C8-O9 1°", "delta_e_kj_per_mol": 3.17}

O=C(O)/C=C\OCC1CCC1

{"conformer": "1", "shape": "O1-C2-O3-H12 0°; O1-C2-C4-C5 -1°; C4-C5-O6-C7 176°; C5-O6-C7-C8 173°; O6-C7-C8-C9 -54°", "delta_e_kj_per_mol": 0.00}
{"conformer": "2", "shape": "O1-C2-O3-H12 -179°; O1-C2-C4-C5 -180°; C4-C5-O6-C7 157°; C5-O6-C7-C8 -76°; O6-C7-C8-C9 -66°", "delta_e_kj_per_mol": 1.18}
{"conformer": "3", "shape": "O1-C2-O3-H12 180°; O1-C2-C4-C5 -180°; C4-C5-O6-C7 179°; C5-O6-C7-C8 180°; O6-C7-C8-C9 53°", "delta_e_kj_per_mol": 1.46}
{"conformer": "4", "shape": "O1-C2-O3-H12 180°; O1-C2-C4-C5 -180°; C4-C5-O6-C7 169°; C5-O6-C7-C8 -179°; O6-C7-C8-C9 68°", "delta_e_kj_per_mol": 1.61}

O=C(O)/C=C/OCCF

{"conformer": "1", "shape": "O1-C2-O3-H10 0°; O1-C2-C4-C5 -1°; C4-C5-O6-C7 0°; C5-O6-C7-C8 179°; O6-C7-C8-F9 -71°", "delta_e_kj_per_mol": 0.00}
{"conformer": "2", "shape": "O1-C2-O3-H10 0°; O1-C2-C4-C5 179°; C4-C5-O6-C7 1°; C5-O6-C7-C8 178°; O6-C7-C8-F9 -71°", "delta_e_kj_per_mol": 1.14}
{"conformer": "3", "shape": "O1-C2-O3-H10 0°; O1-C2-C4-C5 -2°; C4-C5-O6-C7 174°; C5-O6-C7-C8 -86°; O6-C7-C8-F9 68°", "delta_e_kj_per_mol": 6.10}
{"conformer": "4", "shape": "O1-C2-O3-H10 0°; O1-C2-C4-C5 0°; C4-C5-O6-C7 0°; C5-O6-C7-C8 -83°; O6-C7-C8-F9 -179°", "delta_e_kj_per_mol": 7.29}
{"conformer": "5", "shape": "O1-C2-O3-H10 0°; O1-C2-C4-C5 0°; C4-C5-O6-C7 -180°; C5-O6-C7-C8 179°; O6-C7-C8-F9 -71°", "delta_e_kj_per_mol": 7.90}